# Geometry (calculated, isolated molecules, Å, at the energy minimum)

## CC(=O)Nc1ccc(C=O)cc1OCc1ncoc1F, C13H11FN2O4

31
C13H11FN2O4
C -1.3344 0.7578 -0.1426
C -1.4499 2.9965 -1.0072
C -0.0831 2.9940 -1.2340
H 1.7447 1.8972 -1.1105
H -2.6142 -2.7655 1.0755
C 0.5705 4.1806 -1.8077
H 2.5232 0.3952 0.4655
H -2.0320 3.8749 -1.2538
C 2.5943 -1.7193 0.3521
H 3.2553 -3.9114 2.5683
H -3.1458 1.8742 -0.2789
O 0.6908 -0.4032 -0.0400
N -1.8480 -0.4114 0.4152
C -3.3289 -2.0257 1.4306
C 3.1011 -2.7638 -0.3305
N 2.5924 -2.0815 1.7025
C -2.0854 1.8826 -0.4617
H -1.1575 -1.1170 0.6105
C 3.0806 -3.2693 1.7249
H -4.3407 -2.3699 1.2450
F 3.3348 -2.9754 -1.5965
C 2.1111 -0.4129 -0.1415
O 1.7583 4.2652 -2.0339
O 3.4260 -3.7674 0.5020
H -0.1073 5.0236 -2.0299
H 2.4140 -0.2691 -1.1806
C -3.1477 -0.6831 0.7656
O -4.0697 0.0861 0.5862
C 0.6828 1.8641 -0.9184
H -3.1963 -1.9055 2.5053
C 0.0611 0.7593 -0.3815

Rotational constants (GHz): 0.371, 0.212, 0.144

## CC(=O)Nc1ccc(C[C@@H]2C[C@@H]3NC[C@@H](C(=O)O)[C@@H]3CO2)o1, C15H20N2O5

42
C15H20N2O5
C 1.8660 3.7749 4.0165
C 1.2209 0.5693 -2.4117
C -0.9723 -1.0254 2.1288
H 1.0252 -2.6365 -2.2306
C -0.4999 -2.5038 0.1398
C -2.0597 -0.2280 2.2458
C -0.1401 0.2635 -3.0458
H 0.7089 -0.7162 0.1005
O 0.1551 -0.3100 2.4813
H -0.8978 1.0208 -2.8403
H -3.0717 -0.5215 2.0289
O -0.4909 3.6053 3.6176
H 1.8355 1.2283 -3.0196
H 1.6927 1.3760 3.1818
H 1.0669 1.0407 -1.4395
H 2.7604 3.3268 3.5889
C -1.6076 1.0623 2.6922
H 0.0863 -2.8582 2.1825
H -2.5464 -0.7256 -1.7304
C -0.2639 0.9359 2.8115
C -0.0221 0.1049 -4.5354
O -1.6896 -2.1030 -0.5477
C -0.5265 -1.0933 -2.4091
H 1.8001 4.8168 3.7194
H -1.0615 0.0275 -6.0842
H -1.3025 -0.0669 -0.6677
N 1.8807 -0.7213 -2.2296
C 0.6004 3.0750 3.5911
C 0.7265 -1.7259 -0.3116
C -1.5616 -0.9179 -1.3082
N 0.7708 1.7744 3.1948
H 1.9388 3.7344 5.1023
O 0.9972 -0.1018 -5.1456
H -1.6426 -3.0006 1.8702
H -2.1778 1.9457 2.9029
O -1.2228 0.1812 -5.1445
C -0.7540 -2.4111 1.6472
H 2.2317 -1.0044 -3.1363
H -0.9310 -1.7805 -3.1523
H 1.6216 -2.2063 0.0832
C 0.8126 -1.6455 -1.8290
H -0.3560 -3.5600 -0.1081

Rotational constants (GHz): 0.434, 0.150, 0.131

## CC(=O)Nc1ccc(C[C@@H]2C[C@@H]3NC[C@@H](C(=O)O)[C@H]3CO2)o1, C15H20N2O5

42
C15H20N2O5
H -2.7672 -2.1120 -1.2464
H -0.8545 0.6324 0.6143
H 6.1503 3.5005 1.7389
H 0.9643 2.1451 -3.4041
C -0.9037 -1.9264 -0.2622
O -2.6501 0.3016 -0.3334
C -2.5852 -3.4698 0.3968
C 2.3201 2.7635 -0.5072
H -1.6183 2.5826 -0.6823
H -3.8061 -3.1060 3.3134
C 4.4501 3.4175 0.4767
C -2.6161 -3.3812 1.8996
N 3.1273 3.0723 0.5758
C 1.2180 2.3072 -2.3711
H 0.5459 -0.5148 -1.0478
N -0.5184 -3.2123 -0.8267
H 3.4181 2.8829 -2.3697
H 2.6837 3.0655 1.4769
C 0.3703 2.1830 -1.3249
C 5.1031 3.7809 1.7862
C -3.0217 -0.8384 0.4294
H 0.4661 -3.3996 -0.6972
O 1.0453 2.4622 -0.1547
H -0.5408 -1.8057 0.7715
H -4.1091 -0.8636 0.4320
H 5.0439 4.8603 1.9197
H -3.5171 -3.9255 0.0711
O -1.6658 -3.4222 2.6378
C 2.5020 2.6904 -1.8469
H -0.8579 -0.7999 -2.0858
C -1.0527 1.7955 -1.1834
C -1.2420 0.5003 -0.4055
H -1.6269 -5.0120 -0.8155
O 5.0330 3.4494 -0.5872
C -2.4118 -2.0647 -0.2145
H 4.6304 3.2984 2.6393
C -1.3391 -4.2229 -0.1232
H -1.4758 1.6686 -2.1799
C -0.5316 -0.6900 -1.0487
O -3.8747 -3.1974 2.3544
H -2.6736 -0.7242 1.4644
H -0.8115 -4.6715 0.7199

Rotational constants (GHz): 0.549, 0.111, 0.105